**Calculated conformers (gas phase, atoms numbered as in the SMILES, hydrogens last, machine-learned potential, ±0.4 kJ/mol)**

NS(=O)(=O)c1cc(C(=O)O)cc2ocnc12:

conformer,shape,relative energy (kJ/mol)
1,H17-N1-S2-O3 43°; N1-S2-C5-C6 136°; C6-C7-C8-O9 -179°; C7-C8-O10-H20 180°,0.00
2,H17-N1-S2-O3 16°; N1-S2-C5-C6 -127°; C6-C7-C8-O9 180°; C7-C8-O10-H20 180°,5.00
3,H17-N1-S2-O3 -17°; N1-S2-C5-C6 126°; C6-C7-C8-O9 0°; C7-C8-O10-H20 180°,6.66
4,H17-N1-S2-O3 132°; N1-S2-C5-C6 0°; C6-C7-C8-O9 0°; C7-C8-O10-H20 180°,16.19
5,H17-N1-S2-O3 3°; N1-S2-C5-C6 0°; C6-C7-C8-O9 -180°; C7-C8-O10-H20 -180°,16.43

NS(=O)(=O)c1cc(C(F)(F)F)n(C(F)F)c1C(F)(F)F:

conformer,shape,relative energy (kJ/mol)
1,H21-N1-S2-O3 -176°; N1-S2-C5-C6 -113°; C6-C7-C8-F9 -116°; C7-N12-C13-F14 -138°; N12-C16-C17-F18 41°,0.00
2,H21-N1-S2-O3 0°; N1-S2-C5-C6 121°; C6-C7-C8-F9 14°; C7-N12-C13-F14 -47°; N12-C16-C17-F18 -60°,1.20
3,H21-N1-S2-O3 46°; N1-S2-C5-C6 -117°; C6-C7-C8-F9 -13°; C7-N12-C13-F14 -69°; N12-C16-C17-F18 174°,2.42
4,H21-N1-S2-O3 -4°; N1-S2-C5-C6 2°; C6-C7-C8-F9 -104°; C7-N12-C13-F14 -46°; N12-C16-C17-F18 -63°,5.88
5,H21-N1-S2-O3 39°; N1-S2-C5-C6 -2°; C6-C7-C8-F9 -134°; C7-N12-C13-F14 -72°; N12-C16-C17-F18 -178°,12.21

NS(=O)(=O)c1cc(C(F)(F)F)ncc1/C(O)=N/O:

conformer,shape,relative energy (kJ/mol)
1,H19-N1-S2-O3 155°; N1-S2-C5-C6 -105°; C6-C7-C8-F9 120°; C13-C14-C15-O16 132°; C14-C15-O16-H23 176°; hydrogen bond O16-H···O18 1.94 Å,0.00
2,H19-N1-S2-O3 -104°; N1-S2-C5-C6 -107°; C6-C7-C8-F9 -119°; C13-C14-C15-O16 -39°; C14-C15-O16-H23 178°; hydrogen bond N1-H···N17 2.20 Å; hydrogen bond O16-H···O18 1.95 Å,0.17
3,H19-N1-S2-O3 -104°; N1-S2-C5-C6 -108°; C6-C7-C8-F9 -59°; C13-C14-C15-O16 -37°; C14-C15-O16-H23 178°; hydrogen bond N1-H···N17 2.20 Å; hydrogen bond O16-H···O18 1.95 Å,3.61
4,H19-N1-S2-O3 5°; N1-S2-C5-C6 -139°; C6-C7-C8-F9 -1°; C13-C14-C15-O16 -137°; C14-C15-O16-H23 175°; hydrogen bond O16-H···O18 1.94 Å,9.15

NS(=O)(=O)c1cc(/C=N/O)cc([C@](CF)(OB(O)O)C(=O)O)c1Cl:

conformer,shape,relative energy (kJ/mol)
1,H25-N1-S2-O3 46°; N1-S2-C5-C6 120°; C6-C7-C8-N9 178°; C8-N9-O10-H29 180°; C11-C12-C13-C14 4°,0.00
2,H25-N1-S2-O3 51°; N1-S2-C5-C6 -119°; C6-C7-C8-N9 -1°; C8-N9-O10-H29 -180°; C11-C12-C13-C14 -3°; hydrogen bond O22-H···O16 1.91 Å,8.91
3,H25-N1-S2-O3 -2°; N1-S2-C5-C6 0°; C6-C7-C8-N9 -1°; C8-N9-O10-H29 -179°; C11-C12-C13-C14 2°; hydrogen bond O22-H···O16 1.91 Å,16.90
4,H25-N1-S2-O3 -125°; N1-S2-C5-C6 -120°; C6-C7-C8-N9 177°; C8-N9-O10-H29 180°; C11-C12-C13-C14 4°,18.28
5,H25-N1-S2-O3 -42°; N1-S2-C5-C6 0°; C6-C7-C8-N9 -1°; C8-N9-O10-H29 -180°; C11-C12-C13-C14 -12°,46.72

NS(=O)(=O)c1cc(/C=N\O)cc([C@](CF)(OB(O)O)C(=O)O)c1Cl:

conformer,shape,relative energy (kJ/mol)
1,H25-N1-S2-O3 5°; N1-S2-C5-C6 -120°; C6-C7-C8-N9 177°; C8-N9-O10-H29 -178°; C11-C12-C13-C14 106°,0.00
2,H25-N1-S2-O3 -7°; N1-S2-C5-C6 121°; C6-C7-C8-N9 -7°; C8-N9-O10-H29 179°; C11-C12-C13-C14 -2°; hydrogen bond O22-H···O16 1.92 Å,21.86
3,H25-N1-S2-O3 -132°; N1-S2-C5-C6 1°; C6-C7-C8-N9 -175°; C8-N9-O10-H29 179°; C11-C12-C13-C14 3°,22.18

NS(=O)(=O)c1cc(C=O)co1:

conformer,shape,relative energy (kJ/mol)
1,H12-N1-S2-O3 -127°; N1-S2-C5-C6 116°; C6-C7-C8-O9 -1°,0.00
2,H12-N1-S2-O3 -47°; N1-S2-C5-C6 -116°; C6-C7-C8-O9 1°,0.22
3,H12-N1-S2-O3 2°; N1-S2-C5-C6 -1°; C6-C7-C8-O9 0°,5.33
4,H12-N1-S2-O3 3°; N1-S2-C5-C6 0°; C6-C7-C8-O9 180°,10.53

16
NS(=O)(=O)c1cc(C=O)co1 conformer 1, 0.00 kJ/mol
N 2.6059 0.4356 -1.2842
S 1.3384 -0.5159 -1.6670
O 0.6533 0.0463 -2.7802
O 1.8049 -1.8590 -1.6398
C 0.2529 -0.2944 -0.3197
C -0.9894 0.2381 -0.2694
C -1.3925 0.1174 1.1014
C -2.6540 0.5417 1.7082
O -3.5447 1.0794 1.0907
C -0.3531 -0.4786 1.7517
O 0.6605 -0.7395 0.9036
H 3.4712 -0.0798 -1.2386
H 2.6473 1.2793 -1.8348
H -1.5485 0.6559 -1.0865
H -2.7511 0.3410 2.7883
H -0.2012 -0.7674 2.7763

16
NS(=O)(=O)c1cc(C=O)co1 conformer 2, 0.22 kJ/mol
N -1.9469 -1.0126 -2.1146
S -0.8494 -1.7523 -1.1746
O 0.2375 -2.1230 -2.0096
O -1.5718 -2.6741 -0.3723
C -0.1973 -0.5236 -0.1132
C 1.0515 -0.0165 0.0007
C 0.9706 0.9492 1.0578
C 2.0430 1.7926 1.5862
O 3.1745 1.7764 1.1590
C -0.3235 0.9395 1.4843
O -1.0549 0.0491 0.7839
H -1.5678 -0.3184 -2.7400
H -2.7926 -0.7444 -1.6348
H 1.9166 -0.2930 -0.5738
H 1.7562 2.4632 2.4132
H -0.8457 1.4880 2.2478

16
NS(=O)(=O)c1cc(C=O)co1 conformer 3, 5.33 kJ/mol
N -0.1666 -2.6714 0.7032
S 1.1344 -1.9442 0.0460
O 1.3314 -2.4587 -1.2659
O 2.1818 -1.9270 1.0088
C 0.5285 -0.3079 -0.1125
C -0.6562 0.2753 0.1795
C -0.5026 1.6481 -0.2078
C -1.4906 2.7210 -0.1086
O -2.6040 2.5633 0.3391
C 0.7630 1.7660 -0.6985
O 1.4090 0.5846 -0.6491
H -0.5736 -3.3614 0.0904
H 0.0094 -2.9993 1.6408
H -1.5242 -0.1894 0.6082
H -1.1592 3.7072 -0.4740
H 1.3196 2.5939 -1.0998

16
NS(=O)(=O)c1cc(C=O)co1 conformer 4, 10.53 kJ/mol
N 0.1813 2.0745 1.8211
S 1.4005 1.5258 0.8843
O 2.3811 0.9254 1.7225
O 1.7392 2.5341 -0.0605
C 0.5732 0.2451 0.0238
C -0.6969 -0.2240 0.0508
C -0.7274 -1.2889 -0.9090
C -1.8668 -2.1358 -1.2748
O -1.8095 -3.0143 -2.1051
C 0.5307 -1.3666 -1.4287
O 1.3341 -0.4400 -0.8717
H 0.3715 1.9358 2.8025
H -0.0779 3.0208 1.5850
H -1.4985 0.1397 0.6676
H -2.8067 -1.9242 -0.7385
H 0.9721 -2.0073 -2.1693